Computed conformers (isolated molecules, atoms numbered as in the SMILES, hydrogens last, ±0.4 kJ/mol):

**CO[C@@H]1CC(=O)N(C(F)(F)F)C1**

conformer: shape | energy above the lowest (kJ/mol)
1: C1-O2-C3-C4 -72°; C5-N7-C8-F9 56° | 0.0
2: C1-O2-C3-C4 -168°; C5-N7-C8-F9 -55° | 0.0
3: C1-O2-C3-C4 -78°; C5-N7-C8-F9 -56° | 0.2
4: C1-O2-C3-C4 59°; C5-N7-C8-F9 -175° | 5.8
5: C1-O2-C3-C4 47°; C5-N7-C8-F9 176° | 12.4

**CO[C@@H]1CC(=O)N(C2CC2)C1**

1: C1-O2-C3-C4 -69°; C5-N7-C8-C9 131° | 0.0
2: C1-O2-C3-C4 -169°; C5-N7-C8-C9 -58° | 0.6
3: C1-O2-C3-C4 -175°; C5-N7-C8-C9 131° | 1.4
4: C1-O2-C3-C4 -76°; C5-N7-C8-C9 121° | 2.3
5: C1-O2-C3-C4 -69°; C5-N7-C8-C9 -120° | 2.3

**CO[C@@H]1CC(=O)N(C=O)C1**

1: C1-O2-C3-C4 -169°; C5-N7-C8-O9 180° | 0.0
2: C1-O2-C3-C4 -78°; C5-N7-C8-O9 178° | 1.2
3: C1-O2-C3-C4 -71°; C5-N7-C8-O9 -179° | 2.6
4: C1-O2-C3-C4 -174°; C5-N7-C8-O9 -179° | 2.8
5: C1-O2-C3-C4 60°; C5-N7-C8-O9 179° | 7.3

**CO[C@@H]1CC(=O)N(CO)C1**

1: C1-O2-C3-C4 -77°; C5-N7-C8-O9 70°; N7-C8-O9-H19 -71° | 0.0
2: C1-O2-C3-C4 -71°; C5-N7-C8-O9 -68°; N7-C8-O9-H19 71° | 0.0
3: C1-O2-C3-C4 -168°; C5-N7-C8-O9 70°; N7-C8-O9-H19 -71° | 0.4
4: C1-O2-C3-C4 -71°; C5-N7-C8-O9 70°; N7-C8-O9-H19 -68° | 2.7
5: C1-O2-C3-C4 -174°; C5-N7-C8-O9 70°; N7-C8-O9-H19 -68° | 4.1

**CO[C@@H]1CC(=O)N(Cc2ccccc2)C1**

1: C1-O2-C3-C4 -77°; C5-N7-C8-C9 99°; N7-C8-C9-C10 110° | 0.0
2: C1-O2-C3-C4 -69°; C5-N7-C8-C9 -95°; N7-C8-C9-C10 -110° | 0.1
3: C1-O2-C3-C4 -71°; C5-N7-C8-C9 -93°; N7-C8-C9-C10 75° | 0.2
4: C1-O2-C3-C4 -168°; C5-N7-C8-C9 96°; N7-C8-C9-C10 108° | 0.8
5: C1-O2-C3-C4 -176°; C5-N7-C8-C9 -94°; N7-C8-C9-C10 73° | 1.3

**CO[C@@H]1CC(=O)N(Cl)C1**

1: C1-O2-C3-C4 -72° | 0.0
2: C1-O2-C3-C4 -167° | 1.6
3: C1-O2-C3-C4 59° | 5.6
4: C1-O2-C3-C4 49° | 12.2